Calculated positions (Å), relaxed molecules. Atoms in no particular order

atom x y z
F1 0.418 3.557 2.422
C2 -0.710 -2.480 0.243
C3 -1.667 -1.502 0.452
H4 -2.541 -1.725 1.044
O5 -0.055 -4.653 0.637
F6 1.780 4.274 0.926
O7 0.374 2.595 0.492
C8 -0.095 1.379 -1.469
C9 1.192 3.197 1.415
O10 2.105 2.218 -0.933
C11 -0.331 0.010 -0.877
H12 1.505 -0.794 -1.651
C13 0.951 2.101 -0.666
F14 2.118 2.370 1.865
C15 0.617 -0.997 -1.066
O16 -1.928 -3.982 1.496
C17 -1.467 -0.250 -0.114
N18 -0.913 -3.808 0.837
H19 -2.199 0.530 0.042
H20 0.278 1.301 -2.487
C21 0.435 -2.253 -0.506
H22 -1.017 1.958 -1.461
H23 1.153 -3.046 -0.640

SMILES: O=C(Cc1ccc([N+](=O)[O-])cc1)OC(F)(F)F

---

atom x y z
C1 1.031 -3.685 -0.399
C2 -0.332 -1.722 -0.140
C3 0.444 1.709 0.164
H4 3.826 1.570 0.259
H5 -0.595 3.573 -0.143
C6 1.719 1.157 0.276
C7 -2.393 -0.171 -0.691
H8 0.878 -2.131 -1.872
H9 -2.896 -0.382 -1.631
C10 -0.865 -0.416 -0.634
C11 -0.773 0.847 0.270
H12 -2.829 1.798 0.353
H13 -0.912 0.538 1.309
H14 -0.423 -0.180 -1.603
C15 2.829 1.984 0.175
C16 0.363 3.082 -0.045
N17 2.759 3.305 -0.024
C18 -0.163 -3.454 1.517
H19 -0.435 -3.865 2.481
C20 0.556 -2.478 -0.900
H21 1.723 -4.280 -0.983
C22 1.536 3.827 -0.130
H23 1.849 0.095 0.439
H24 -1.979 1.911 -1.204
N25 0.689 -4.182 0.790
C26 -2.127 1.301 -0.312
H27 -2.897 -0.702 0.116
H28 1.489 4.897 -0.291
H29 -1.380 -1.710 1.751
C30 -0.694 -2.240 1.103

SMILES: c1cc([C@H]2CC[C@@H]2c2ccncc2)ccn1

---

atom x y z
H1 -0.229 -1.861 0.048
C2 -0.506 0.076 -3.438
C3 -0.199 0.010 -1.026
H4 -0.093 3.200 -2.209
C5 -0.177 2.120 -2.223
C6 0.145 -0.353 1.437
C7 -0.098 -0.791 0.188
N8 -0.533 2.193 -4.622
C9 -0.413 -0.632 -2.249
C10 0.234 -1.246 2.572
H11 1.587 -1.722 5.455
H12 0.646 0.199 4.048
C13 0.499 -0.852 3.826
C14 -0.086 1.406 -1.043
H15 0.290 0.704 1.633
H16 0.080 -2.303 2.374
H17 0.474 -2.831 4.623
H18 -0.675 -0.450 -4.369
C19 -0.385 1.465 -3.442
F20 -0.346 -1.533 5.927
H21 0.076 1.947 -0.121
C22 0.621 -1.805 4.958
H23 -0.085 3.093 -4.618
H24 -0.507 -1.710 -2.268
H25 -0.320 1.677 -5.460

SMILES: Nc1ccc(/C=C/C=C/CF)cc1

---

atom x y z
H1 -0.554 -2.091 1.010
H2 -1.521 -0.178 -1.093
C3 -0.447 -0.103 -0.906
O4 1.515 1.130 -1.696
Cl5 -0.771 -1.010 3.080
N6 1.217 0.050 0.884
C7 0.104 1.083 -1.686
H8 1.643 -0.836 0.633
H9 -2.017 -1.091 1.098
H10 1.363 0.170 1.879
H11 -0.638 0.953 0.947
C12 -0.217 0.007 0.599
H13 -0.211 1.015 -2.726
H14 -0.315 2.009 -1.274
H15 1.787 1.032 -0.772
C16 -0.952 -1.123 1.306
H17 0.015 -1.021 -1.283

SMILES: N[C@H](CCl)CCO

---

atom x y z
H1 -1.107 2.178 2.214
H2 -0.487 -2.249 0.104
H3 -2.742 -1.519 0.849
O4 -3.457 1.892 2.520
C5 -0.950 1.217 1.751
H6 3.209 -0.801 -1.751
O7 1.212 0.123 -1.973
C8 0.492 -0.447 0.738
C9 0.306 0.802 1.334
H10 1.154 1.459 1.476
C11 -0.615 -1.279 0.565
C12 1.846 -0.869 0.250
C13 -1.879 -0.884 0.976
O14 -4.286 0.015 1.827
C15 1.426 0.445 -3.272
H16 1.976 -1.952 0.357
N17 -3.357 0.789 2.003
C18 -2.024 0.362 1.563
H19 2.639 -0.435 0.867
B20 2.174 -0.523 -1.239
F21 0.363 1.076 -3.730
F22 2.482 1.239 -3.414
F23 1.627 -0.638 -4.015

SMILES: O=[N+]([O-])c1ccc(CBOC(F)(F)F)cc1

---

atom x y z
C1 -0.917 4.539 -0.252
C2 -0.272 -3.324 -1.375
C3 -0.711 -2.662 -0.083
H4 0.816 -1.700 2.669
H5 0.339 -0.541 -1.251
H6 0.211 -4.277 -1.153
H7 2.166 0.212 1.866
C8 -1.097 0.575 1.072
C9 0.048 -1.502 1.922
C10 0.864 -1.062 -2.044
H11 -0.918 -1.779 2.338
C12 0.060 -0.050 1.524
H13 0.853 -2.907 -3.207
O14 -1.885 -2.424 0.153
H15 1.221 -2.368 0.379
C16 0.667 -2.498 -2.221
H17 -1.995 2.348 0.277
C18 0.121 2.601 0.616
H19 -1.176 -3.529 -1.946
C20 1.253 0.678 1.516
O21 1.854 -2.003 -1.590
O22 0.255 3.888 0.197
N23 0.296 -2.379 0.784
C24 -1.078 1.894 0.619
C25 1.291 1.987 1.068
H26 1.175 -0.459 -2.886
H27 -0.612 5.539 -0.540
H28 -1.348 4.028 -1.115
H29 -1.663 4.600 0.542
H30 -2.025 0.018 1.056
H31 2.210 2.555 1.064

SMILES: COc1ccc(CNC(=O)C[C@H]2CO2)cc1

---

atom x y z
H1 0.272 -0.207 -1.876
H2 -2.190 -0.524 0.679
O3 -1.104 1.466 -0.932
S4 -0.561 1.153 0.361
O5 -0.068 2.198 1.210
H6 2.110 -1.540 -2.360
H7 1.288 -0.249 1.032
H8 -1.405 -0.032 2.214
H9 -2.609 1.037 1.446
H10 2.612 -1.616 -0.744
C11 -1.821 0.308 1.270
N12 1.866 -1.446 -1.393
C13 0.693 -0.022 0.159
C14 0.915 -0.528 -1.066

SMILES: CS(=O)(=O)/C=C/N

---

atom x y z
H1 0.062 -0.905 -2.120
H2 2.107 2.333 2.876
H3 -2.947 -0.591 0.154
C4 2.344 1.641 0.973
C5 -0.611 -1.472 1.209
C6 -0.897 -0.793 -2.632
H7 -2.257 0.750 -0.750
H8 2.348 2.084 -0.022
H9 -1.905 -2.209 -1.410
H10 -0.022 1.463 -0.353
H11 -0.904 -1.456 -3.501
H12 -1.364 -2.248 1.285
O13 -1.088 0.561 -3.036
H14 3.342 1.238 1.149
H15 2.457 -0.672 2.408
C16 -0.838 -0.372 0.380
H17 -2.973 -1.083 -2.243
C18 1.332 0.524 1.027
H19 0.734 -2.437 2.573
C20 1.538 -0.586 1.843
N21 2.121 2.719 1.940
C22 0.569 -1.580 1.935
H23 1.201 3.116 1.792
C24 0.144 0.613 0.300
H25 -0.373 0.803 -3.626
C26 -2.029 -1.163 -1.701
C27 -2.091 -0.283 -0.447

SMILES: NCc1cccc(CCCO)c1